A relaxed molecule, computed positions (Å). Atoms in the order of the SMILES, hydrogens last

COC(CCO)(CCC(C)=O)OC:

Bonds of each atom but hydrogen, with their lengths:
C1: O2 1.419, H14 1.087, H15 1.091, H16 1.090
O2: C1 1.419, C3 1.409
C3: O2 1.409, C4 1.526, C7 1.527, O12 1.424
C4: C3 1.526, C5 1.522, H17 1.092, H18 1.090
C5: C4 1.522, O6 1.414, H19 1.096, H20 1.089
O6: C5 1.414, H21 0.963
C7: C3 1.527, C8 1.533, H22 1.089, H23 1.090
C8: C7 1.533, C9 1.516, H24 1.087, H25 1.092
C9: C8 1.516, C10 1.505, O11 1.213
C10: C9 1.505, H26 1.090, H27 1.090, H28 1.086
O11: C9 1.213
O12: C3 1.424, C13 1.420
C13: O12 1.420, H29 1.089, H30 1.091, H31 1.086

31
COC(CCO)(CCC(C)=O)OC
C -1.431 -1.264 1.607
O -0.350 -1.039 0.715
C -0.534 -0.023 -0.243
C -1.051 1.276 0.369
C -1.143 2.440 -0.608
O -2.147 2.268 -1.589
C 0.834 0.110 -0.909
C 1.893 0.789 -0.033
C 2.109 0.134 1.317
C 2.732 -1.236 1.329
O 1.825 0.717 2.342
O -1.531 -0.408 -1.184
C -1.274 -1.604 -1.905
H -1.241 -2.226 2.076
H -1.474 -0.495 2.379
H -2.381 -1.303 1.073
H -0.397 1.542 1.202
H -2.048 1.094 0.771
H -0.172 2.619 -1.083
H -1.398 3.342 -0.053
H -2.151 1.332 -1.815
H 1.168 -0.891 -1.180
H 0.722 0.677 -1.833
H 1.637 1.830 0.149
H 2.841 0.768 -0.575
H 2.085 -1.935 0.799
H 3.694 -1.214 0.817
H 2.866 -1.568 2.354
H -0.956 -2.402 -1.235
H -0.518 -1.452 -2.677
H -2.211 -1.881 -2.378